Conformers, computed (isolated molecules, atoms numbered as in the SMILES, hydrogens last, machine-learned potential, ±0.004 eV)

O=C(Oc1ccccc1O)c1cnc(OC(F)(F)F)c(F)n1

| conformer | shape | relative energy (eV) |
| --- | --- | --- |
| 1 | O1-C2-O3-C4 -9°; C2-O3-C4-C5 47°; C8-C9-O10-H27 176°; O1-C2-C11-C12 -8°; N13-C14-O15-C16 -1° | 0.000 |
| 2 | O1-C2-O3-C4 -4°; C2-O3-C4-C5 112°; C8-C9-O10-H27 -4°; O1-C2-C11-C12 5°; N13-C14-O15-C16 0° | 0.083 |
| 3 | O1-C2-O3-C4 -2°; C2-O3-C4-C5 -58°; C8-C9-O10-H27 -178°; O1-C2-C11-C12 173°; N13-C14-O15-C16 1° | 0.088 |
| 4 | O1-C2-O3-C4 8°; C2-O3-C4-C5 -110°; C8-C9-O10-H27 4°; O1-C2-C11-C12 -172°; N13-C14-O15-C16 1° | 0.111 |

NCSCF

| conformer | shape | relative energy (eV) |
| --- | --- | --- |
| 1 | H6-N1-C2-S3 -56°; N1-C2-S3-C4 76°; C2-S3-C4-F5 -71° | 0.000 |
| 2 | H6-N1-C2-S3 170°; N1-C2-S3-C4 -63°; C2-S3-C4-F5 -74° | 0.045 |
| 3 | H6-N1-C2-S3 -58°; N1-C2-S3-C4 177°; C2-S3-C4-F5 74° | 0.070 |
| 4 | H6-N1-C2-S3 -178°; N1-C2-S3-C4 -52°; C2-S3-C4-F5 92° | 0.129 |

CC(=O)C[Si@@](C)(CNN)[C@@H]1CCCNC1

| conformer | shape | relative energy (eV) |
| --- | --- | --- |
| 1 | C1-C2-C4-Si5 -102°; C2-C4-Si5-C6 -58°; C4-Si5-C7-N8 -70°; Si5-C7-N8-N9 -175°; C7-N8-N9-H27 -85°; Si5 on C10 equatorial | 0.000 |
| 2 | C1-C2-C4-Si5 100°; C2-C4-Si5-C6 -60°; C4-Si5-C7-N8 154°; Si5-C7-N8-N9 60°; C7-N8-N9-H27 -165°; Si5 on C10 equatorial | 0.028 |
| 3 | C1-C2-C4-Si5 98°; C2-C4-Si5-C6 -50°; C4-Si5-C7-N8 -162°; Si5-C7-N8-N9 179°; C7-N8-N9-H27 -85°; Si5 on C10 equatorial | 0.033 |
| 4 | C1-C2-C4-Si5 99°; C2-C4-Si5-C6 -52°; C4-Si5-C7-N8 174°; Si5-C7-N8-N9 176°; C7-N8-N9-H27 81°; Si5 on C10 equatorial | 0.067 |
| 5 | C1-C2-C4-Si5 97°; C2-C4-Si5-C6 171°; C4-Si5-C7-N8 171°; Si5-C7-N8-N9 64°; C7-N8-N9-H27 80°; Si5 on C10 equatorial | 0.099 |

CC(=O)C[Si@@](C)(CNN)[C@H]1CCCNC1

| conformer | shape | relative energy (eV) |
| --- | --- | --- |
| 1 | C1-C2-C4-Si5 101°; C2-C4-Si5-C6 -172°; C4-Si5-C7-N8 -58°; Si5-C7-N8-N9 -176°; C7-N8-N9-H27 -85°; Si5 on C10 equatorial | 0.000 |
| 2 | C1-C2-C4-Si5 96°; C2-C4-Si5-C6 -91°; C4-Si5-C7-N8 -69°; Si5-C7-N8-N9 155°; C7-N8-N9-H27 -80°; Si5 on C10 equatorial | 0.026 |
| 3 | C1-C2-C4-Si5 -101°; C2-C4-Si5-C6 63°; C4-Si5-C7-N8 -50°; Si5-C7-N8-N9 -180°; C7-N8-N9-H27 86°; Si5 on C10 equatorial | 0.050 |
| 4 | C1-C2-C4-Si5 102°; C2-C4-Si5-C6 -29°; C4-Si5-C7-N8 -48°; Si5-C7-N8-N9 73°; C7-N8-N9-H27 -101°; Si5 on C10 equatorial; hydrogen bond N9-H···O3 2.10 Å | 0.109 |
| 5 | C1-C2-C4-Si5 111°; C2-C4-Si5-C6 63°; C4-Si5-C7-N8 -179°; Si5-C7-N8-N9 -177°; C7-N8-N9-H27 -81°; Si5 on C10 equatorial | 0.133 |

NC(=O)c1nccc(C(F)(F)F)n1

| conformer | shape | relative energy (eV) |
| --- | --- | --- |
| 1 | H14-N1-C2-O3 1°; N1-C2-C4-N5 3°; C7-C8-C9-F10 123° | 0.000 |
| 2 | H14-N1-C2-O3 180°; N1-C2-C4-N5 180°; C7-C8-C9-F10 58° | 0.018 |

CC(C)c1ccnc(O[C@@H]2NCCCO2)c1

| conformer | shape | relative energy (eV) |
| --- | --- | --- |
| 1 | C1-C2-C4-C5 -63°; N7-C8-O9-C10 2°; C8-O9-C10-N11 -70°; O9 on C10 axial | 0.000 |
| 2 | C1-C2-C4-C5 98°; N7-C8-O9-C10 14°; C8-O9-C10-N11 -163°; O9 on C10 axial | 0.098 |
| 3 | C1-C2-C4-C5 147°; N7-C8-O9-C10 16°; C8-O9-C10-N11 -165°; O9 on C10 axial | 0.123 |
| 4 | C1-C2-C4-C5 103°; N7-C8-O9-C10 -13°; C8-O9-C10-N11 -80°; O9 on C10 axial | 0.133 |
| 5 | C1-C2-C4-C5 -119°; N7-C8-O9-C10 9°; C8-O9-C10-N11 -79°; O9 on C10 equatorial | 0.163 |